**Conformers (computed, gas phase, atoms numbered as in the SMILES, hydrogens last, ±0.4 kJ/mol)**

C=C(C)[C@H](Cl)CCN(C)C

conformer: shape | ΔE (kJ/mol)
1: C1-C2-C4-Cl5 -115°; C2-C4-C6-C7 -171°; C4-C6-C7-N8 57°; C6-C7-N8-C9 -168° | 0.0
2: C1-C2-C4-Cl5 -114°; C2-C4-C6-C7 -61°; C4-C6-C7-N8 175°; C6-C7-N8-C9 -171° | 4.4
3: C1-C2-C4-Cl5 -115°; C2-C4-C6-C7 -60°; C4-C6-C7-N8 -171°; C6-C7-N8-C9 170° | 4.6
4: C1-C2-C4-Cl5 -115°; C2-C4-C6-C7 -172°; C4-C6-C7-N8 -178°; C6-C7-N8-C9 -71° | 5.2
5: C1-C2-C4-Cl5 22°; C2-C4-C6-C7 -167°; C4-C6-C7-N8 59°; C6-C7-N8-C9 -165° | 5.7

C=C(C)[C@H](Cl)CC[S@@](C)=O

1: C1-C2-C4-Cl5 -114°; C2-C4-C6-C7 -175°; C4-C6-C7-S8 175°; C6-C7-S8-C9 -176° | 0.0
2: C1-C2-C4-Cl5 -112°; C2-C4-C6-C7 -60°; C4-C6-C7-S8 168°; C6-C7-S8-C9 -175° | 0.4
3: C1-C2-C4-Cl5 -118°; C2-C4-C6-C7 -171°; C4-C6-C7-S8 80°; C6-C7-S8-C9 -172° | 0.5
4: C1-C2-C4-Cl5 -121°; C2-C4-C6-C7 -55°; C4-C6-C7-S8 -74°; C6-C7-S8-C9 -69° | 2.7
5: C1-C2-C4-Cl5 -115°; C2-C4-C6-C7 -59°; C4-C6-C7-S8 -162°; C6-C7-S8-C9 -63° | 3.8

C=C(C)CC[C@H](Cl)C(C)=O

1: C1-C2-C4-C5 -117°; C2-C4-C5-C6 52°; C4-C5-C6-Cl7 -177°; C5-C6-C8-C9 -161° | 0.0
2: C1-C2-C4-C5 -110°; C2-C4-C5-C6 61°; C4-C5-C6-Cl7 55°; C5-C6-C8-C9 141° | 0.1
3: C1-C2-C4-C5 -111°; C2-C4-C5-C6 65°; C4-C5-C6-Cl7 -177°; C5-C6-C8-C9 58° | 4.1
4: C1-C2-C4-C5 1°; C2-C4-C5-C6 -180°; C4-C5-C6-Cl7 -178°; C5-C6-C8-C9 57° | 4.7
5: C1-C2-C4-C5 -2°; C2-C4-C5-C6 -176°; C4-C5-C6-Cl7 -64°; C5-C6-C8-C9 -175° | 5.2